# Calculated reaction enthalpies from bond strengths (isolated molecules, 298.15 K, bond dissociation enthalpies in kJ/mol, machine-learned potential, ±2 kJ/mol)

N#CCCCCOO + Cl (hydrogen chloride) -> N#CCC(Cl)CCOO + [H][H] (hydrogen); broken C-H in N#CCCCCOO 419, Cl-H in Cl (hydrogen chloride) 431; formed C-Cl in N#CCC(Cl)CCOO 343, H-H in [H][H] (hydrogen) 435; ΔH 850 - 778 = 72 kJ/mol